## Bond dissociation enthalpies of C#Cc1cocc1C=C (calculated, gas phase, 298.15 K, from a machine-learned potential, ±0.5 kcal/mol)

| bond | radicals formed | bond dissociation enthalpy (kcal/mol) |
| --- | --- | --- |
| C-C | [C]#C + C=Cc1[c]coc1 | 146.4 |
| C-C | C#Cc1[c]coc1 + [CH]=C | 124.6 |
| C-H | [C]#Cc1cocc1C=C + [H] | 128.8 |
| C-H | C#Cc1[c]occ1C=C + [H] | 120.6 |
| C-H | C#Cc1co[c]c1C=C + [H] | 120.2 |
| C-H | C#Cc1cocc1[C]=C + [H] | 105.3 |
| C-H | [CH]=Cc1cocc1C#C + [H] | 111.8 |